Computed acidities of CC(=O)Oc1cccnc1C#N (gas phase, 298.15 K, ±0.5 kcal/mol)

ion formed               atom  deprotonation enthalpy (kcal/mol)
[CH2-]C(=O)Oc1cccnc1C#N  C     349.4